Calculated reaction enthalpies from bond strengths (isolated molecules, 298.15 K, bond dissociation enthalpies in kJ/mol, ±1.8 kJ/mol)

COCC(C)F + N → CC(F)CN + CO; broken C-O in COCC(C)F 359.7, N-H in N 448.6; formed C-N in CC(F)CN 366.0, O-H in CO 438.1; ΔH 808.3 - 804.1 = 4.2 kJ/mol